# Computed bond dissociation enthalpy by substituent (isolated molecules, 298.15 K, machine-learned potential, ±0.5 kcal/mol)

| substituent | molecule | product | bond dissociation enthalpy (kcal/mol) |
| --- | --- | --- | --- |
| isopropenyl | C=C(C)C(N)(O)CC#N | C=C(C)[C](O)CC#N + [NH2] | 76.9 |
| 4-nitrophenyl | N#CCC(N)(O)c1ccc([N+](=O)[O-])cc1 | N#CC[C](O)c1ccc([N+](=O)[O-])cc1 + [NH2] | 78.2 |
| acetamido | CC(=O)NC(N)(O)CC#N | CC(=O)N[C](O)CC#N + [NH2] | 87.6 |
| 2-oxopropyl | CC(=O)CC(N)(O)CC#N | CC(=O)C[C](O)CC#N + [NH2] | 87.9 |
| methyl | CC(N)(O)CC#N | C[C](O)CC#N + [NH2] | 89.9 |
| H | N#CCC(N)O | N#CC[CH]O + [NH2] | 90.4 |
| bromo | N#CCC(N)(O)Br | N#CC[C](O)Br + [NH2] | 90.9 |

| substituent | molecule | product | bond dissociation enthalpy (kcal/mol) |
| --- | --- | --- | --- |
| 2-hydroxyethyl | COC([SiH3])(CCCO)OC | C[O] + CO[C]([SiH3])CCCO | 78.1 |
| methoxymethyl | COCCC([SiH3])(OC)OC | COCC[C]([SiH3])OC + C[O] | 78.9 |
| cyclobutyl | COC([SiH3])(CC1CCC1)OC | C[O] + CO[C]([SiH3])CC1CCC1 | 79.7 |
| H | COC(C)([SiH3])OC | C[O] + CO[C](C)[SiH3] | 79.9 |
| methoxycarbonyl | COC(=O)CC([SiH3])(OC)OC | CO[C]([SiH3])CC(=O)OC + C[O] | 80.1 |
| cyano | COC([SiH3])(CC#N)OC | C[O] + CO[C]([SiH3])CC#N | 80.2 |

| substituent | molecule | product | bond dissociation enthalpy (kcal/mol) |
| --- | --- | --- | --- |
| methoxy | COCOC(=O)NCS(C)(=O)=O | COCO[C]=O + CS(=O)(=O)C[NH] | 102.1 |
| methyl | CCOC(=O)NCS(C)(=O)=O | CCO[C]=O + CS(=O)(=O)C[NH] | 102.7 |
| cyclopropyl | CS(=O)(=O)CNC(=O)OCC1CC1 | CS(=O)(=O)C[NH] + O=[C]OCC1CC1 | 102.8 |
| H | COC(=O)NCS(C)(=O)=O | CO[C]=O + CS(=O)(=O)C[NH] | 102.9 |
| benzyl | CS(=O)(=O)CNC(=O)OCCc1ccccc1 | CS(=O)(=O)C[NH] + O=[C]OCCc1ccccc1 | 103.0 |
| vinyl | C=CCOC(=O)NCS(C)(=O)=O | C=CCO[C]=O + CS(=O)(=O)C[NH] | 103.2 |
| mercapto | CS(=O)(=O)CNC(=O)OCS | CS(=O)(=O)C[NH] + O=[C]OCS | 103.6 |
| fluoro | CS(=O)(=O)CNC(=O)OCF | CS(=O)(=O)C[NH] + O=[C]OCF | 103.6 |
| ethynyl | C#CCOC(=O)NCS(C)(=O)=O | C#CCO[C]=O + CS(=O)(=O)C[NH] | 103.6 |
| chloro | CS(=O)(=O)CNC(=O)OCCl | CS(=O)(=O)C[NH] + O=[C]OCCl | 103.6 |
| methylthio | CSCOC(=O)NCS(C)(=O)=O | CSCO[C]=O + CS(=O)(=O)C[NH] | 103.9 |
| phenyl | CS(=O)(=O)CNC(=O)OCc1ccccc1 | CS(=O)(=O)C[NH] + O=[C]OCc1ccccc1 | 103.9 |
| acetamido | CC(=O)NCOC(=O)NCS(C)(=O)=O | CC(=O)NCO[C]=O + CS(=O)(=O)C[NH] | 103.9 |
| trifluoromethyl | CS(=O)(=O)CNC(=O)OCC(F)(F)F | CS(=O)(=O)C[NH] + O=[C]OCC(F)(F)F | 104.5 |
| cyano | CS(=O)(=O)CNC(=O)OCC#N | CS(=O)(=O)C[NH] + N#CCO[C]=O | 104.9 |
| methylsulfonyl | CS(=O)(=O)CNC(=O)OCS(C)(=O)=O | CS(=O)(=O)C[NH] + CS(=O)(=O)CO[C]=O | 106.1 |
| carboxy | CS(=O)(=O)CNC(=O)OCC(=O)O | CS(=O)(=O)C[NH] + O=[C]OCC(=O)O | 106.3 |
| methoxycarbonyl | COC(=O)COC(=O)NCS(C)(=O)=O | COC(=O)CO[C]=O + CS(=O)(=O)C[NH] | 106.3 |
| acetyl | CC(=O)COC(=O)NCS(C)(=O)=O | CC(=O)CO[C]=O + CS(=O)(=O)C[NH] | 106.4 |
| nitro | CS(=O)(=O)CNC(=O)OC[N+](=O)[O-] | CS(=O)(=O)C[NH] + O=[C]OC[N+](=O)[O-] | 107.6 |